**Conformers, calculated (gas phase, atoms numbered as in the SMILES, hydrogens last, ±0.1 kcal/mol)**

**CS[C@@H]1CO[C@H](Cl)C1**

{"conformer": "1", "shape": "C1-S2-C3-C4 65°", "delta_e_kcal_per_mol": 0.00}
{"conformer": "2", "shape": "C1-S2-C3-C4 -70°", "delta_e_kcal_per_mol": 0.64}
{"conformer": "3", "shape": "C1-S2-C3-C4 -66°", "delta_e_kcal_per_mol": 0.70}
{"conformer": "4", "shape": "C1-S2-C3-C4 -169°", "delta_e_kcal_per_mol": 0.75}

**CS[C@@H]1CO[C@H](F)C1**

{"conformer": "1", "shape": "C1-S2-C3-C4 66°", "delta_e_kcal_per_mol": 0.00}
{"conformer": "2", "shape": "C1-S2-C3-C4 -70°", "delta_e_kcal_per_mol": 0.31}
{"conformer": "3", "shape": "C1-S2-C3-C4 -173°", "delta_e_kcal_per_mol": 0.68}

**CS[C@@H]1CO[C@H](N)C1**

{"conformer": "1", "shape": "C1-S2-C3-C4 -179°; O5-C6-N7-H16 60°", "delta_e_kcal_per_mol": 0.00}
{"conformer": "2", "shape": "C1-S2-C3-C4 -70°; O5-C6-N7-H16 -62°", "delta_e_kcal_per_mol": 0.05}
{"conformer": "3", "shape": "C1-S2-C3-C4 -68°; O5-C6-N7-H16 61°", "delta_e_kcal_per_mol": 0.38}
{"conformer": "4", "shape": "C1-S2-C3-C4 -175°; O5-C6-N7-H16 62°", "delta_e_kcal_per_mol": 0.47}
{"conformer": "5", "shape": "C1-S2-C3-C4 69°; O5-C6-N7-H16 -55°", "delta_e_kcal_per_mol": 0.97}

**CS[C@@H]1CO[C@@H](NC(C)=O)C1**

{"conformer": "1", "shape": "C1-S2-C3-C4 -178°; O5-C6-N7-C8 -166°; C6-N7-C8-C9 171°", "delta_e_kcal_per_mol": 0.00}
{"conformer": "2", "shape": "C1-S2-C3-C4 -69°; O5-C6-N7-C8 -164°; C6-N7-C8-C9 171°", "delta_e_kcal_per_mol": 0.04}
{"conformer": "3", "shape": "C1-S2-C3-C4 -72°; O5-C6-N7-C8 68°; C6-N7-C8-C9 -168°", "delta_e_kcal_per_mol": 0.34}
{"conformer": "4", "shape": "C1-S2-C3-C4 58°; O5-C6-N7-C8 67°; C6-N7-C8-C9 -172°", "delta_e_kcal_per_mol": 0.45}
{"conformer": "5", "shape": "C1-S2-C3-C4 70°; O5-C6-N7-C8 -164°; C6-N7-C8-C9 169°", "delta_e_kcal_per_mol": 0.51}

**CS[C@@H]1CO[C@@H](OO)C1**

{"conformer": "1", "shape": "C1-S2-C3-C4 58°; O5-C6-O7-O8 -66°; C6-O7-O8-H17 70°", "delta_e_kcal_per_mol": 0.00}
{"conformer": "2", "shape": "C1-S2-C3-C4 -172°; O5-C6-O7-O8 -65°; C6-O7-O8-H17 69°", "delta_e_kcal_per_mol": 0.03}
{"conformer": "3", "shape": "C1-S2-C3-C4 -67°; O5-C6-O7-O8 -65°; C6-O7-O8-H17 69°", "delta_e_kcal_per_mol": 0.18}
{"conformer": "4", "shape": "C1-S2-C3-C4 68°; O5-C6-O7-O8 -65°; C6-O7-O8-H17 68°", "delta_e_kcal_per_mol": 0.57}
{"conformer": "5", "shape": "C1-S2-C3-C4 -175°; O5-C6-O7-O8 66°; C6-O7-O8-H17 -89°", "delta_e_kcal_per_mol": 0.99}

**CS[C@@H]1CO[C@H](OO)C1**

{"conformer": "1", "shape": "C1-S2-C3-C4 -71°; O5-C6-O7-O8 67°; C6-O7-O8-H17 -71°", "delta_e_kcal_per_mol": 0.00}
{"conformer": "2", "shape": "C1-S2-C3-C4 -178°; O5-C6-O7-O8 67°; C6-O7-O8-H17 -70°", "delta_e_kcal_per_mol": 0.43}
{"conformer": "3", "shape": "C1-S2-C3-C4 -70°; O5-C6-O7-O8 -63°; C6-O7-O8-H17 92°", "delta_e_kcal_per_mol": 1.64}
{"conformer": "4", "shape": "C1-S2-C3-C4 -178°; O5-C6-O7-O8 -63°; C6-O7-O8-H17 91°", "delta_e_kcal_per_mol": 1.97}
{"conformer": "5", "shape": "C1-S2-C3-C4 -78°; O5-C6-O7-O8 64°; C6-O7-O8-H17 -76°", "delta_e_kcal_per_mol": 2.18}